Conformers (calculated, isolated molecules, atoms numbered as in the SMILES, hydrogens last, from a machine-learned potential, ±0.4 kJ/mol)

**C1CCC[C@@H]2CSC[C@@H]2CC1**

| conformer | shape | ΔE (kJ/mol) |
| --- | --- | --- |
| 1 | differs in other angles | 0.0 |
| 2 | differs in other angles | 6.7 |
| 3 | differs in other angles | 9.8 |

**C1CCC[C@H]2CSCC[C@H]2CC1**

| conformer | shape | ΔE (kJ/mol) |
| --- | --- | --- |
| 1 | C4 on C5 axial; C11 on C10 equatorial | 0.0 |
| 2 | C4 on C5 equatorial; C11 on C10 axial | 5.3 |
| 3 | C4 on C5 equatorial; C11 on C10 axial | 15.0 |
| 4 | differs in other angles | 22.3 |
| 5 | differs in other angles | 24.3 |

**C1CCC[C@H]2CSCCC[C@@H]2CC1**

| conformer | shape | ΔE (kJ/mol) |
| --- | --- | --- |
| 1 | differs in other angles | 0.0 |
| 2 | differs in other angles | 3.7 |
| 3 | differs in other angles | 7.8 |
| 4 | differs in other angles | 11.2 |
| 5 | differs in other angles | 15.9 |

**C1CCC[C@H]2CSSCC[C@@H]2CC1**

| conformer | shape | ΔE (kJ/mol) |
| --- | --- | --- |
| 1 | differs in other angles | 0.0 |
| 2 | differs in other angles | 5.6 |
| 3 | differs in other angles | 9.7 |
| 4 | differs in other angles | 10.5 |
| 5 | differs in other angles | 14.4 |

**C1CCC[C@H]2NC[C@H]2CC1**

| conformer | shape | ΔE (kJ/mol) |
| --- | --- | --- |
| 1 | differs in other angles | 0.0 |
| 2 | differs in other angles | 7.4 |
| 3 | differs in other angles | 31.4 |

**C1CCC[C@H]2NC[C@@H]2CC1**

| conformer | shape | ΔE (kJ/mol) |
| --- | --- | --- |
| 1 | differs in other angles | 0.0 |
| 2 | differs in other angles | 10.0 |
| 3 | differs in other angles | 17.2 |
| 4 | differs in other angles | 22.1 |